**Conformers (computed, gas phase, atoms numbered as in the SMILES, hydrogens last, ±0.4 kJ/mol)**

O=C(O)C/C=C/C=C\C=C/c1ccncc1

conformer: shape, energy above the lowest (kJ/mol)
1: O1-C2-O3-H17 1°; O1-C2-C4-C5 15°; C2-C4-C5-C6 132°; C5-C6-C7-C8 -178°; C7-C8-C9-C10 -174°, 0.0
2: O1-C2-O3-H17 0°; O1-C2-C4-C5 13°; C2-C4-C5-C6 130°; C5-C6-C7-C8 179°; C7-C8-C9-C10 172°, 0.1
3: O1-C2-O3-H17 1°; O1-C2-C4-C5 -124°; C2-C4-C5-C6 117°; C5-C6-C7-C8 -178°; C7-C8-C9-C10 -173°, 1.3
4: O1-C2-O3-H17 9°; O1-C2-C4-C5 -61°; C2-C4-C5-C6 -93°; C5-C6-C7-C8 -164°; C7-C8-C9-C10 48°, 2.8
5: O1-C2-O3-H17 -1°; O1-C2-C4-C5 -18°; C2-C4-C5-C6 1°; C5-C6-C7-C8 -178°; C7-C8-C9-C10 -173°, 5.4

O=C(O)C/C=C/C=C\C=C\c1ccncc1

1: O1-C2-O3-H17 -1°; O1-C2-C4-C5 -15°; C2-C4-C5-C6 -130°; C5-C6-C7-C8 -180°; C7-C8-C9-C10 179°, 0.0
2: O1-C2-O3-H17 0°; O1-C2-C4-C5 -12°; C2-C4-C5-C6 -132°; C5-C6-C7-C8 179°; C7-C8-C9-C10 -179°, 0.0
3: O1-C2-O3-H17 0°; O1-C2-C4-C5 63°; C2-C4-C5-C6 -13°; C5-C6-C7-C8 179°; C7-C8-C9-C10 179°, 4.5
4: O1-C2-O3-H17 -1°; O1-C2-C4-C5 -34°; C2-C4-C5-C6 2°; C5-C6-C7-C8 -178°; C7-C8-C9-C10 -180°, 4.6
5: O1-C2-O3-H17 0°; O1-C2-C4-C5 9°; C2-C4-C5-C6 132°; C5-C6-C7-C8 176°; C7-C8-C9-C10 -40°, 13.7

C=C(CO/C=C\C(=O)OC)c1ccc(N)cc1

1: C1-C2-C3-O4 130°; C2-C3-O4-C5 -62°; C3-O4-C5-C6 178°; C5-C6-C7-O8 -179°; C6-C7-O9-C10 -180°, 0.0
2: C1-C2-C3-O4 -136°; C2-C3-O4-C5 61°; C3-O4-C5-C6 -143°; C5-C6-C7-O8 -24°; C6-C7-O9-C10 -175°, 0.2
3: C1-C2-C3-O4 -8°; C2-C3-O4-C5 -80°; C3-O4-C5-C6 170°; C5-C6-C7-O8 177°; C6-C7-O9-C10 -179°, 1.3
4: C1-C2-C3-O4 -111°; C2-C3-O4-C5 178°; C3-O4-C5-C6 165°; C5-C6-C7-O8 177°; C6-C7-O9-C10 -180°, 1.9

N#Cc1ccc(C[C@H](O)Cl)cc1

1: C5-C6-C7-C8 -87°; C6-C7-C8-O9 55°; C7-C8-O9-H18 -56°, 0.0
2: C5-C6-C7-C8 -95°; C6-C7-C8-O9 -67°; C7-C8-O9-H18 175°, 0.8
3: C5-C6-C7-C8 -95°; C6-C7-C8-O9 -173°; C7-C8-O9-H18 -179°, 1.4
4: C5-C6-C7-C8 -85°; C6-C7-C8-O9 -62°; C7-C8-O9-H18 -61°, 6.0
5: C5-C6-C7-C8 -84°; C6-C7-C8-O9 -63°; C7-C8-O9-H18 69°, 15.0

O=C(Nc1ncnc2ccccc12)c1cncnn1

1: O1-C2-N3-C4 13°; C2-N3-C4-N5 130°; O1-C2-C14-C15 4°, 0.0
2: O1-C2-N3-C4 0°; C2-N3-C4-N5 0°; O1-C2-C14-C15 0°; hydrogen bond N3-H···N19 2.09 Å, 6.8
3: O1-C2-N3-C4 154°; C2-N3-C4-N5 -19°; O1-C2-C14-C15 -37°, 17.8
4: O1-C2-N3-C4 -176°; C2-N3-C4-N5 -131°; O1-C2-C14-C15 29°, 24.5

C=C[C@H]1CSC[C@H](Cl)[C@@]1(N)OC

1: C1-C2-C3-C4 122°; C7-C9-N10-H22 -162°; C7-C9-O11-C12 -64°; C2 on C3 equatorial; Cl8 on C7 axial; N10 on C9 equatorial; O11 on C9 axial, 0.0
2: C1-C2-C3-C4 106°; C7-C9-N10-H22 -176°; C7-C9-O11-C12 -175°; C2 on C3 axial; Cl8 on C7 equatorial; N10 on C9 axial; O11 on C9 equatorial, 2.5
3: C1-C2-C3-C4 123°; C7-C9-N10-H22 177°; C7-C9-O11-C12 -67°; C2 on C3 equatorial; Cl8 on C7 axial; N10 on C9 equatorial; O11 on C9 axial, 9.5
4: C1-C2-C3-C4 -142°; C7-C9-N10-H22 64°; C7-C9-O11-C12 177°; C2 on C3 axial; Cl8 on C7 equatorial; N10 on C9 axial; O11 on C9 equatorial, 10.8
5: C1-C2-C3-C4 113°; C7-C9-N10-H22 -179°; C7-C9-O11-C12 -101°; C2 on C3 axial; Cl8 on C7 equatorial; N10 on C9 axial; O11 on C9 equatorial, 12.2